Effects of one substituent (calculated, isolated molecules, 298.15 K, machine-learned potential, ±2 kJ/mol):

Addition of hydrogen cyanide to the carbonyl group with C#N

| substituent | molecule | product | reaction enthalpy (kJ/mol) |
| --- | --- | --- | --- |
| 4-methylphenyl | Cc1ccc(C2CCCC2=O)cc1 | Cc1ccc(C2CCCC2(O)C#N)cc1 | -51 |
| 2-furyl | O=C1CCCC1c1ccco1 | N#CC1(O)CCCC1c1ccco1 | -47 |
| methylthio | CSC1CCCC1=O | CSC1CCCC1(O)C#N | -49 |
| chloromethyl | O=C1CCCC1CCl | N#CC1(O)CCCC1CCl | -43 |
| phenoxy | O=C1CCCC1Oc1ccccc1 | N#CC1(O)CCCC1Oc1ccccc1 | -57 |
| 4-aminophenyl | Nc1ccc(C2CCCC2=O)cc1 | N#CC1(O)CCCC1c1ccc(N)cc1 | -53 |
| propynyl | CC#CC1CCCC1=O | CC#CC1CCCC1(O)C#N | -53 |
| 4-cyanophenyl | N#Cc1ccc(C2CCCC2=O)cc1 | N#Cc1ccc(C2CCCC2(O)C#N)cc1 | -42 |

Bond dissociation enthalpy

| substituent | molecule | product | bond dissociation enthalpy (kJ/mol) |
| --- | --- | --- | --- |
| cyano | N#CC(=O)CC=O | N#CC(=O)[CH]C=O + [H] | 375 |
| difluoromethyl | O=CCC(=O)C(F)F | O=C[CH]C(=O)C(F)F + [H] | 376 |
| dimethylphosphino | CP(C)C(=O)CC=O | CP(C)C(=O)[CH]C=O + [H] | 375 |
| methoxycarbonyl | COC(=O)C(=O)CC=O | COC(=O)C(=O)[CH]C=O + [H] | 376 |
| carbamoyl | NC(=O)C(=O)CC=O | NC(=O)C(=O)[CH]C=O + [H] | 375 |
| phenoxy | O=CCC(=O)Oc1ccccc1 | O=C[CH]C(=O)Oc1ccccc1 + [H] | 381 |
| cyanomethyl | N#CCC(=O)CC=O | N#CCC(=O)[CH]C=O + [H] | 383 |
| methoxymethyl | COCC(=O)CC=O | COCC(=O)[CH]C=O + [H] | 385 |

| substituent | molecule | product | bond dissociation enthalpy (kJ/mol) |
| --- | --- | --- | --- |
| carboxy | N#CC(N)C(=O)OCC(=O)O | N#CC([NH])C(=O)OCC(=O)O + [H] | 431 |
| methylsulfonyl | CS(=O)(=O)COC(=O)C(N)C#N | CS(=O)(=O)COC(=O)C([NH])C#N + [H] | 433 |
| ethynyl | C#CCOC(=O)C(N)C#N | C#CCOC(=O)C([NH])C#N + [H] | 432 |
| acetoxy | CC(=O)OCOC(=O)C(N)C#N | CC(=O)OCOC(=O)C([NH])C#N + [H] | 437 |
| phenyl | N#CC(N)C(=O)OCc1ccccc1 | N#CC([NH])C(=O)OCc1ccccc1 + [H] | 431 |
| amino | N#CC(N)C(=O)OCN | N#CC([NH])C(=O)OCN + [H] | 433 |
| acetyl | CC(=O)COC(=O)C(N)C#N | CC(=O)COC(=O)C([NH])C#N + [H] | 430 |
| methyl | CCOC(=O)C(N)C#N | CCOC(=O)C([NH])C#N + [H] | 431 |